## Deprotonation enthalpies of CC1CC(N)OC1=O, computed (gas phase, 298.15 K, ±1.9 kJ/mol)

| ion formed | atom | deprotonation enthalpy (kJ/mol) |
| --- | --- | --- |
| C[C-]1CC(N)OC1=O | C | 1538 |